Calculated conformers (isolated molecules, atoms numbered as in the SMILES, hydrogens last, ±0.1 kcal/mol)

OC/C=C/C=C\C1CC1:

{"conformer": "1", "shape": "H10-O1-C2-C3 55°; O1-C2-C3-C4 -120°; C3-C4-C5-C6 178°; C5-C6-C7-C8 75°", "relative_energy_kcal_per_mol": 0.00}
{"conformer": "2", "shape": "H10-O1-C2-C3 -61°; O1-C2-C3-C4 -5°; C3-C4-C5-C6 178°; C5-C6-C7-C8 77°", "relative_energy_kcal_per_mol": 0.42}
{"conformer": "3", "shape": "H10-O1-C2-C3 180°; O1-C2-C3-C4 1°; C3-C4-C5-C6 179°; C5-C6-C7-C8 77°", "relative_energy_kcal_per_mol": 0.99}
{"conformer": "4", "shape": "H10-O1-C2-C3 -171°; O1-C2-C3-C4 -126°; C3-C4-C5-C6 178°; C5-C6-C7-C8 145°", "relative_energy_kcal_per_mol": 1.26}
{"conformer": "5", "shape": "H10-O1-C2-C3 63°; O1-C2-C3-C4 7°; C3-C4-C5-C6 -179°; C5-C6-C7-C8 36°", "relative_energy_kcal_per_mol": 1.67}

OC/C=C\C=C/C1CC1:

{"conformer": "1", "shape": "H10-O1-C2-C3 -59°; O1-C2-C3-C4 131°; C3-C4-C5-C6 51°; C5-C6-C7-C8 153°", "relative_energy_kcal_per_mol": 0.00}
{"conformer": "2", "shape": "H10-O1-C2-C3 55°; O1-C2-C3-C4 -121°; C3-C4-C5-C6 179°; C5-C6-C7-C8 64°", "relative_energy_kcal_per_mol": 0.52}
{"conformer": "3", "shape": "H10-O1-C2-C3 -54°; O1-C2-C3-C4 120°; C3-C4-C5-C6 -180°; C5-C6-C7-C8 -147°", "relative_energy_kcal_per_mol": 0.58}
{"conformer": "4", "shape": "H10-O1-C2-C3 71°; O1-C2-C3-C4 -119°; C3-C4-C5-C6 60°; C5-C6-C7-C8 158°", "relative_energy_kcal_per_mol": 0.63}
{"conformer": "5", "shape": "H10-O1-C2-C3 174°; O1-C2-C3-C4 135°; C3-C4-C5-C6 -179°; C5-C6-C7-C8 -148°", "relative_energy_kcal_per_mol": 1.71}

OC/C=C\C=C\C1CC1:

{"conformer": "1", "shape": "H10-O1-C2-C3 54°; O1-C2-C3-C4 -121°; C3-C4-C5-C6 -179°; C5-C6-C7-C8 90°", "relative_energy_kcal_per_mol": 0.00}
{"conformer": "2", "shape": "H10-O1-C2-C3 -44°; O1-C2-C3-C4 -63°; C3-C4-C5-C6 -178°; C5-C6-C7-C8 89°", "relative_energy_kcal_per_mol": 0.81}
{"conformer": "3", "shape": "H10-O1-C2-C3 175°; O1-C2-C3-C4 139°; C3-C4-C5-C6 178°; C5-C6-C7-C8 -20°", "relative_energy_kcal_per_mol": 1.16}
{"conformer": "4", "shape": "H10-O1-C2-C3 172°; O1-C2-C3-C4 131°; C3-C4-C5-C6 179°; C5-C6-C7-C8 90°", "relative_energy_kcal_per_mol": 1.20}
{"conformer": "5", "shape": "H10-O1-C2-C3 -50°; O1-C2-C3-C4 -106°; C3-C4-C5-C6 -178°; C5-C6-C7-C8 89°", "relative_energy_kcal_per_mol": 1.21}

C#CN1CCO[C@@H]([N+](=O)[O-])C1:

{"conformer": "1", "shape": "O6-C7-N8-O9 2°", "relative_energy_kcal_per_mol": 0.00}
{"conformer": "2", "shape": "O6-C7-N8-O9 14°", "relative_energy_kcal_per_mol": 2.99}
{"conformer": "3", "shape": "O6-C7-N8-O9 -165°", "relative_energy_kcal_per_mol": 3.13}
{"conformer": "4", "shape": "O6-C7-N8-O9 21°", "relative_energy_kcal_per_mol": 4.32}
{"conformer": "5", "shape": "O6-C7-N8-O9 13°", "relative_energy_kcal_per_mol": 4.89}

19
C#CN1CCO[C@@H]([N+](=O)[O-])C1 conformer 1, 0.00 kcal/mol
C 0.013 -1.476 -3.095
C 0.075 -0.978 -1.999
N 0.154 -0.409 -0.775
C 0.829 -1.215 0.243
C 1.114 -0.327 1.430
O -0.085 0.285 1.926
C -0.847 0.925 0.983
N -0.223 2.274 0.573
O 0.837 2.603 1.067
O -0.883 2.931 -0.215
C -1.109 0.116 -0.273
H -0.019 -1.884 -4.073
H 1.763 -1.590 -0.170
H 0.203 -2.067 0.536
H 1.828 0.450 1.161
H 1.501 -0.905 2.264
H -1.782 1.219 1.451
H -1.571 0.744 -1.028
H -1.798 -0.695 -0.006

19
C#CN1CCO[C@@H]([N+](=O)[O-])C1 conformer 2, 2.99 kcal/mol
C 1.853 2.978 -0.363
C 1.282 1.916 -0.383
N 0.638 0.728 -0.427
C 1.485 -0.449 -0.225
C 0.674 -1.677 -0.570
O -0.512 -1.737 0.220
C -1.296 -0.617 -0.001
N -2.522 -0.732 0.866
O -2.542 -1.552 1.759
O -3.407 0.068 0.595
C -0.581 0.670 0.375
H 2.348 3.916 -0.368
H 1.830 -0.506 0.813
H 2.348 -0.368 -0.882
H 1.224 -2.586 -0.346
H 0.409 -1.664 -1.632
H -1.670 -0.569 -1.026
H -1.206 1.528 0.145
H -0.357 0.652 1.449

19
C#CN1CCO[C@@H]([N+](=O)[O-])C1 conformer 3, 3.13 kcal/mol
C -0.797 2.570 1.485
C -0.042 1.819 0.916
N 0.824 0.993 0.283
C 0.738 1.020 -1.183
C -0.458 0.218 -1.653
O -0.378 -1.119 -1.156
C -0.362 -1.132 0.232
N -0.262 -2.562 0.681
O -0.535 -2.741 1.860
O 0.119 -3.403 -0.105
C 0.841 -0.377 0.789
H -1.421 3.253 2.003
H 1.655 0.581 -1.575
H 0.669 2.055 -1.508
H -1.386 0.686 -1.307
H -0.484 0.129 -2.735
H -1.295 -0.757 0.661
H 0.821 -0.368 1.875
H 1.751 -0.864 0.437

19
C#CN1CCO[C@@H]([N+](=O)[O-])C1 conformer 4, 4.32 kcal/mol
C 2.083 1.101 -2.252
C 1.547 0.980 -1.178
N 0.955 0.876 0.031
C 1.447 -0.202 0.906
C 0.338 -1.221 1.151
O -0.387 -1.437 -0.058
C -1.096 -0.336 -0.472
N -2.529 -0.371 0.052
O -2.776 -1.056 1.026
O -3.310 0.366 -0.532
C -0.491 0.988 0.020
H 2.565 1.224 -3.189
H 2.292 -0.674 0.412
H 1.785 0.214 1.857
H -0.345 -0.904 1.940
H 0.753 -2.185 1.430
H -1.199 -0.370 -1.552
H -0.835 1.203 1.033
H -0.798 1.804 -0.626

CP(C)[C@@H]1CCCCN1:

{"conformer": "1", "shape": "C1-P2-C4-C5 173°; P2 on C4 equatorial", "relative_energy_kcal_per_mol": 0.00}
{"conformer": "2", "shape": "C1-P2-C4-C5 -163°; P2 on C4 equatorial", "relative_energy_kcal_per_mol": 0.01}
{"conformer": "3", "shape": "C1-P2-C4-C5 -175°; P2 on C4 equatorial", "relative_energy_kcal_per_mol": 0.47}
{"conformer": "4", "shape": "C1-P2-C4-C5 -38°; P2 on C4 equatorial", "relative_energy_kcal_per_mol": 2.71}
{"conformer": "5", "shape": "C1-P2-C4-C5 42°", "relative_energy_kcal_per_mol": 6.27}

COc1cccc(OCBr)c1:

{"conformer": "1", "shape": "C1-O2-C3-C4 -178°; C6-C7-O8-C9 -9°; C7-O8-C9-Br10 81°", "relative_energy_kcal_per_mol": 0.00}
{"conformer": "2", "shape": "C1-O2-C3-C4 -1°; C6-C7-O8-C9 173°; C7-O8-C9-Br10 79°", "relative_energy_kcal_per_mol": 0.07}
{"conformer": "3", "shape": "C1-O2-C3-C4 178°; C6-C7-O8-C9 169°; C7-O8-C9-Br10 81°", "relative_energy_kcal_per_mol": 0.21}
{"conformer": "4", "shape": "C1-O2-C3-C4 0°; C6-C7-O8-C9 -7°; C7-O8-C9-Br10 80°", "relative_energy_kcal_per_mol": 0.33}
{"conformer": "5", "shape": "C1-O2-C3-C4 -180°; C6-C7-O8-C9 0°; C7-O8-C9-Br10 -180°", "relative_energy_kcal_per_mol": 3.29}